Conformers (calculated, isolated molecules, atoms numbered as in the SMILES, hydrogens last, machine-learned potential, ±0.4 kJ/mol):

CN(/C=C\C(C)(C)C)CCc1ccccc1:

| conformer | shape | energy above the lowest (kJ/mol) |
| --- | --- | --- |
| 1 | C1-N2-C3-C4 89°; C3-C4-C5-C6 11°; C1-N2-C9-C10 -175°; N2-C9-C10-C11 54°; C9-C10-C11-C12 -124° | 0.0 |
| 2 | C1-N2-C3-C4 127°; C3-C4-C5-C6 60°; C1-N2-C9-C10 -72°; N2-C9-C10-C11 -173°; C9-C10-C11-C12 -101° | 3.4 |
| 3 | C1-N2-C3-C4 -90°; C3-C4-C5-C6 -136°; C1-N2-C9-C10 169°; N2-C9-C10-C11 -179°; C9-C10-C11-C12 -84° | 4.0 |
| 4 | C1-N2-C3-C4 155°; C3-C4-C5-C6 -17°; C1-N2-C9-C10 -71°; N2-C9-C10-C11 -173°; C9-C10-C11-C12 82° | 5.6 |
| 5 | C1-N2-C3-C4 158°; C3-C4-C5-C6 -152°; C1-N2-C9-C10 87°; N2-C9-C10-C11 -60°; C9-C10-C11-C12 107° | 9.6 |

C/N=C(/CCO)Cc1ccncc1:

| conformer | shape | energy above the lowest (kJ/mol) |
| --- | --- | --- |
| 1 | N2-C3-C4-C5 11°; C3-C4-C5-O6 -63°; C4-C5-O6-H21 62°; N2-C3-C7-C8 -99°; C3-C7-C8-C9 34°; hydrogen bond O6-H···N2 2.07 Å | 0.0 |
| 2 | N2-C3-C4-C5 3°; C3-C4-C5-O6 -62°; C4-C5-O6-H21 65°; N2-C3-C7-C8 65°; C3-C7-C8-C9 29°; hydrogen bond O6-H···N2 2.10 Å | 0.6 |
| 3 | N2-C3-C4-C5 -1°; C3-C4-C5-O6 61°; C4-C5-O6-H21 -66°; N2-C3-C7-C8 -89°; C3-C7-C8-C9 12°; hydrogen bond O6-H···N2 2.11 Å | 1.1 |
| 4 | N2-C3-C4-C5 0°; C3-C4-C5-O6 61°; C4-C5-O6-H21 -66°; N2-C3-C7-C8 -75°; C3-C7-C8-C9 -21°; hydrogen bond O6-H···N2 2.12 Å | 1.3 |

C[Si](C)(C)c1ccc(NCc2ccc(S(N)(=O)=O)s2)nc1:

| conformer | shape | energy above the lowest (kJ/mol) |
| --- | --- | --- |
| 1 | C1-Si2-C5-C6 62°; C7-C8-N9-C10 -163°; C8-N9-C10-C11 73°; N9-C10-C11-C12 -90°; C13-C14-S15-N16 -104° | 0.0 |
| 2 | C1-Si2-C5-C6 -7°; C7-C8-N9-C10 -163°; C8-N9-C10-C11 74°; N9-C10-C11-C12 -87°; C13-C14-S15-N16 -103° | 0.8 |
| 3 | C1-Si2-C5-C6 -19°; C7-C8-N9-C10 -164°; C8-N9-C10-C11 73°; N9-C10-C11-C12 -91°; C13-C14-S15-N16 104° | 1.4 |
| 4 | C1-Si2-C5-C6 9°; C7-C8-N9-C10 20°; C8-N9-C10-C11 64°; N9-C10-C11-C12 11°; C13-C14-S15-N16 105° | 3.7 |
| 5 | C1-Si2-C5-C6 179°; C7-C8-N9-C10 -167°; C8-N9-C10-C11 -177°; N9-C10-C11-C12 42°; C13-C14-S15-N16 101° | 5.5 |